## Calculated enthalpies of isomers (isolated molecules, 298.15 K)

### C12H16O4 (±0.7 kcal/mol)

{"isomer": "COc1ccc(C(CC=O)(OC)OC)cc1", "relative_enthalpy_kcal_per_mol": 33.9}
{"isomer": "COc1ccc(CC(=O)C[C@H](O)CO)cc1", "relative_enthalpy_kcal_per_mol": 12.5}
{"isomer": "COc1ccc(COC(=O)CCCO)cc1", "relative_enthalpy_kcal_per_mol": 7.2}
{"isomer": "COCCOC(=O)OCc1ccc(C)cc1", "relative_enthalpy_kcal_per_mol": 6.7}
{"isomer": "CC(=O)O[C@H](CCO)COc1ccccc1", "relative_enthalpy_kcal_per_mol": 1.3}
{"isomer": "COc1ccc(CC(O)(O)CC(C)=O)cc1", "relative_enthalpy_kcal_per_mol": 0.0}

### C10H18O (±0.2 kcal/mol)

{"isomer": "CC(C)(C)/C=C(/O)CC1CC1", "relative_enthalpy_kcal_per_mol": 2.9}
{"isomer": "CC(C)(C)/C=C(\\O)CC1CC1", "relative_enthalpy_kcal_per_mol": 0.0}